**Computed bond dissociation enthalpies (isolated molecules, 298.15 K, some bonds left out, machine-learned potential, ±0.02 eV)**

C=Cc1ccc2ccc(C)nc2c1

| bond | radicals formed | bond dissociation enthalpy (eV) |
| --- | --- | --- |
| C-C | [CH]=C + Cc1ccc2cc[c]cc2n1 | 5.048 |
| C-C | C=Cc1ccc2cc[c]nc2c1 + [CH3] | 4.299 |
| C-H | [CH]=Cc1ccc2ccc(C)nc2c1 + [H] | 4.806 |
| C-H | C=[C]c1ccc2ccc(C)nc2c1 + [H] | 4.456 |
| C-H | C=Cc1[c]cc2ccc(C)nc2c1 + [H] | 4.874 |
| C-H | C=Cc1c[c]c2ccc(C)nc2c1 + [H] | 4.885 |
| C-H | C=Cc1ccc2[c]cc(C)nc2c1 + [H] | 4.868 |
| C-H | C=Cc1ccc2c[c]c(C)nc2c1 + [H] | 4.888 |
| C-H | [CH2]c1ccc2ccc(C=C)cc2n1 + [H] | 3.934 |
| C-H | C=Cc1[c]c2nc(C)ccc2cc1 + [H] | 4.995 |

N#CC1CN(Br)CCO1

| bond | radicals formed | bond dissociation enthalpy (eV) |
| --- | --- | --- |
| C-C | [C]#N + BrN1C[CH]OCC1 | 4.874 |
| Br-N | N#CC1C[N]CCO1 + [Br] | 2.026 |
| C-H | N#C[C]1CN(Br)CCO1 + [H] | 3.824 |
| C-H | N#CC1CN(Br)C[CH]O1 + [H] | 4.225 |